## Computed conformers (gas phase, atoms numbered as in the SMILES, hydrogens last, ±0.1 kcal/mol)

### N[C@@]12CCCS[C@H]1CO[C@H](S(N)(=O)=O)C2

conformer  shape                                                                                                                                                                                                      relative energy (kcal/mol)
1          H16-N1-C2-C3 -67°; O9-C10-S11-N12 51°; C10-S11-N12-H28 69°; N1 on C2 axial; C15 on C2 equatorial; C8 on C7 equatorial; N1 on C2 axial; C3 on C2 equatorial; S6 on C7 equatorial; S11 on C10 equatorial     0.00
2          H16-N1-C2-C3 -67°; O9-C10-S11-N12 59°; C10-S11-N12-H28 128°; N1 on C2 axial; C15 on C2 equatorial; C8 on C7 equatorial; N1 on C2 axial; C3 on C2 equatorial; S6 on C7 equatorial; S11 on C10 equatorial    0.71
3          H16-N1-C2-C3 -80°; O9-C10-S11-N12 57°; C10-S11-N12-H28 -102°; N1 on C2 axial; C15 on C2 equatorial; C8 on C7 equatorial; N1 on C2 axial; C3 on C2 equatorial; S6 on C7 equatorial; S11 on C10 equatorial   2.47
4          H16-N1-C2-C3 -69°; O9-C10-S11-N12 173°; C10-S11-N12-H28 121°; N1 on C2 axial; C15 on C2 equatorial; C8 on C7 equatorial; N1 on C2 axial; C3 on C2 equatorial; S6 on C7 equatorial; S11 on C10 equatorial   2.75
5          H16-N1-C2-C3 166°; O9-C10-S11-N12 173°; C10-S11-N12-H28 -115°; N1 on C2 axial; C15 on C2 equatorial; C8 on C7 equatorial; N1 on C2 axial; C3 on C2 equatorial; S6 on C7 equatorial; S11 on C10 equatorial  4.16

### C#C[C@@]12CCCC[C@@H]1N[C@H](P(C)C)S[C@H]2C=C

conformer  shape                                                                                                                                                                                                relative energy (kcal/mol)
1          N9-C10-P11-C12 -76°; S14-C15-C16-C17 -14°; C2 on C3 axial; C15 on C3 equatorial; N9 on C8 axial; C2 on C3 equatorial; C4 on C3 axial; C7 on C8 equatorial; P11 on C10 equatorial; C16 on C15 axial   0.00
2          N9-C10-P11-C12 54°; S14-C15-C16-C17 -12°; C2 on C3 axial; C15 on C3 equatorial; N9 on C8 axial; C2 on C3 equatorial; C4 on C3 axial; C7 on C8 equatorial; P11 on C10 equatorial; C16 on C15 axial    1.12
3          N9-C10-P11-C12 166°; S14-C15-C16-C17 -114°; C2 on C3 axial; C15 on C3 equatorial; N9 on C8 axial; C2 on C3 equatorial; C4 on C3 axial; C7 on C8 equatorial; P11 on C10 equatorial; C16 on C15 axial  2.34
4          N9-C10-P11-C12 170°; S14-C15-C16-C17 -10°                                                                                                                                                            2.92
5          N9-C10-P11-C12 44°; S14-C15-C16-C17 -119°                                                                                                                                                            3.29

### C#C[C@@]12CCCC[C@H]1N[C@@H](P(C)C)S[C@@H]2C=C

conformer  shape                                       relative energy (kcal/mol)
1          N9-C10-P11-C12 -68°; S14-C15-C16-C17 123°   0.00
2          N9-C10-P11-C12 -67°; S14-C15-C16-C17 -1°    0.31
3          N9-C10-P11-C12 -176°; S14-C15-C16-C17 124°  1.16
4          N9-C10-P11-C12 59°; S14-C15-C16-C17 123°    1.55
5          N9-C10-P11-C12 59°; S14-C15-C16-C17 -1°     2.06